# Effects of one substituent (calculated, isolated molecules, 298.15 K, ±3 kJ/mol)

## Bond dissociation enthalpy

substituent: molecule | product | bond dissociation enthalpy (kJ/mol)
methoxycarbonyl: COC(=O)CC(=O)SCS(C)=O | COC(=O)CC(=O)[S] + [CH2]S(C)=O | 322.8
tert-butyl: CS(=O)CSC(=O)CC(C)(C)C | [CH2]S(C)=O + CC(C)(C)CC(=O)[S] | 322.8
cyclobutyl: CS(=O)CSC(=O)CC1CCC1 | [CH2]S(C)=O + O=C([S])CC1CCC1 | 319.9
4-aminophenyl: CS(=O)CSC(=O)Cc1ccc(N)cc1 | [CH2]S(C)=O + Nc1ccc(CC(=O)[S])cc1 | 313.1
benzyl: CS(=O)CSC(=O)CCc1ccccc1 | [CH2]S(C)=O + O=C([S])CCc1ccccc1 | 330.3
H: CC(=O)SCS(C)=O | CC(=O)[S] + [CH2]S(C)=O | 321.8
aminomethyl: CS(=O)CSC(=O)CCN | [CH2]S(C)=O + NCCC(=O)[S] | 326.3
amino: CS(=O)CSC(=O)CN | [CH2]S(C)=O + NCC(=O)[S] | 313.8
trifluoromethoxy: CS(=O)CSC(=O)COC(F)(F)F | [CH2]S(C)=O + O=C([S])COC(F)(F)F | 319.7
trimethylsilyl: CS(=O)CSC(=O)C[Si](C)(C)C | [CH2]S(C)=O + C[Si](C)(C)CC(=O)[S] | 323.5
phenyl: CS(=O)CSC(=O)Cc1ccccc1 | [CH2]S(C)=O + O=C([S])Cc1ccccc1 | 321.6

## Hydrogenation of the C=O bond with [H][H]

substituent: molecule | product | reaction enthalpy (kJ/mol)
phenyl: O=C(CCc1ccccc1)Cc1ccccc1 | OC(CCc1ccccc1)Cc1ccccc1 | -58.6
benzyl: O=C(CCc1ccccc1)CCc1ccccc1 | OC(CCc1ccccc1)CCc1ccccc1 | -55.7
methylsulfonyl: CS(=O)(=O)CC(=O)CCc1ccccc1 | CS(=O)(=O)CC(O)CCc1ccccc1 | -65.1
dimethoxyphosphoryl: COP(=O)(CC(=O)CCc1ccccc1)OC | COP(=O)(CC(O)CCc1ccccc1)OC | -71.6
hydroxymethyl: O=C(CCO)CCc1ccccc1 | OCCC(O)CCc1ccccc1 | -56.8
isopropyl: CC(C)CC(=O)CCc1ccccc1 | CC(C)CC(O)CCc1ccccc1 | -52.5
carboxy: O=C(O)CC(=O)CCc1ccccc1 | O=C(O)CC(O)CCc1ccccc1 | -74.9
mercapto: O=C(CS)CCc1ccccc1 | OC(CS)CCc1ccccc1 | -67.2
fluoro: O=C(CF)CCc1ccccc1 | OC(CF)CCc1ccccc1 | -74.6
dimethylamino: CN(C)CC(=O)CCc1ccccc1 | CN(C)CC(O)CCc1ccccc1 | -65.9
methoxycarbonyl: COC(=O)CC(=O)CCc1ccccc1 | COC(=O)CC(O)CCc1ccccc1 | -74.5
vinyl: C=CCC(=O)CCc1ccccc1 | C=CCC(O)CCc1ccccc1 | -64.9

## Oxime formation with NO

substituent: molecule | product | reaction enthalpy (kJ/mol)
bromo: O=C(CBr)Cc1ccccc1 | ON=C(CBr)Cc1ccccc1 + O | -52.2
cyano: N#CCC(=O)Cc1ccccc1 | N#CCC(Cc1ccccc1)=NO + O | -48.9
methoxycarbonyl: COC(=O)CC(=O)Cc1ccccc1 | COC(=O)CC(Cc1ccccc1)=NO + O | -49.4
2-furyl: O=C(Cc1ccccc1)Cc1ccco1 | ON=C(Cc1ccccc1)Cc1ccco1 + O | -47.1
nitro: O=C(Cc1ccccc1)C[N+](=O)[O-] | O=[N+]([O-])CC(Cc1ccccc1)=NO + O | -52.9
dimethylamino: CN(C)CC(=O)Cc1ccccc1 | CN(C)CC(Cc1ccccc1)=NO + O | -46.2
cyclopropyl: O=C(Cc1ccccc1)CC1CC1 | ON=C(Cc1ccccc1)CC1CC1 + O | -45.8
vinyl: C=CCC(=O)Cc1ccccc1 | C=CCC(Cc1ccccc1)=NO + O | -48.8
hydroxymethyl: O=C(CCO)Cc1ccccc1 | OCCC(Cc1ccccc1)=NO + O | -43.1
mercapto: O=C(CS)Cc1ccccc1 | ON=C(CS)Cc1ccccc1 + O | -49.5
fluoro: O=C(CF)Cc1ccccc1 | ON=C(CF)Cc1ccccc1 + O | -50.1
ethyl: CCCC(=O)Cc1ccccc1 | CCCC(Cc1ccccc1)=NO + O | -42.3